## Reaction enthalpies from bond strengths (calculated, gas phase, 298.15 K, bond dissociation enthalpies in kcal/mol, ±0.5 kcal/mol)

CS(=O)(=O)CC(=O)COO + water, O → O=C(O)COO + dimethyl sulfone, CS(C)(=O)=O
Broken: C-C in CS(=O)(=O)CC(=O)COO 87.4, O-H in water, O 118.6
Formed: C-O in O=C(O)COO 109.7, C-H in dimethyl sulfone, CS(C)(=O)=O 104.6
ΔH = 206.0 - 214.3 = -8.3 kcal/mol

CS(=O)(=O)CC(=O)CO[N+](=O)[O-] + hydrogen chloride, Cl → CS(=O)(=O)CCl + O=CCO[N+](=O)[O-]
Broken: C-C in CS(=O)(=O)CC(=O)CO[N+](=O)[O-] 86.8, Cl-H in hydrogen chloride, Cl 103.0
Formed: C-Cl in CS(=O)(=O)CCl 82.4, C-H in O=CCO[N+](=O)[O-] 89.8
ΔH = 189.8 - 172.2 = 17.6 kcal/mol